**Interaction energies (calculated, gas phase, molecules kept rigid in the shapes that they have in contact, zero with the same shapes far apart, machine-learned potential, ±0.1 kcal/mol)**

**dimethyl sulfoxide (CS(C)=O) and dimethyl sulfoxide (CS(C)=O), S···O**

{"distance_angstrom": 2.86, "interaction_energy_kcal_per_mol": -6.6}
{"distance_angstrom": 3.06, "interaction_energy_kcal_per_mol": -9.2}
{"distance_angstrom": 3.26, "interaction_energy_kcal_per_mol": -9.8}
{"distance_angstrom": 3.46, "interaction_energy_kcal_per_mol": -9.4}
{"distance_angstrom": 3.66, "interaction_energy_kcal_per_mol": -8.5}
{"distance_angstrom": 3.96, "interaction_energy_kcal_per_mol": -7.0}
{"distance_angstrom": 4.26, "interaction_energy_kcal_per_mol": -5.5}
{"distance_angstrom": 4.76, "interaction_energy_kcal_per_mol": -3.7}
{"distance_angstrom": 5.26, "interaction_energy_kcal_per_mol": -2.5}
{"distance_angstrom": 6.26, "interaction_energy_kcal_per_mol": -1.3}
{"distance_angstrom": 7.26, "interaction_energy_kcal_per_mol": -0.7}
{"distance_angstrom": 9.26, "interaction_energy_kcal_per_mol": -0.3}

**CC(C)C=S and ethylene (C=C), S···C**

{"distance_angstrom": 3.49, "interaction_energy_kcal_per_mol": -1.1}
{"distance_angstrom": 3.69, "interaction_energy_kcal_per_mol": -2.1}
{"distance_angstrom": 3.89, "interaction_energy_kcal_per_mol": -2.3}
{"distance_angstrom": 4.09, "interaction_energy_kcal_per_mol": -2.2}
{"distance_angstrom": 4.29, "interaction_energy_kcal_per_mol": -1.9}
{"distance_angstrom": 4.59, "interaction_energy_kcal_per_mol": -1.5}
{"distance_angstrom": 4.89, "interaction_energy_kcal_per_mol": -1.1}
{"distance_angstrom": 5.39, "interaction_energy_kcal_per_mol": -0.7}
{"distance_angstrom": 5.89, "interaction_energy_kcal_per_mol": -0.4}
{"distance_angstrom": 6.89, "interaction_energy_kcal_per_mol": -0.2}
{"distance_angstrom": 7.89, "interaction_energy_kcal_per_mol": -0.1}
{"distance_angstrom": 9.89, "interaction_energy_kcal_per_mol": 0.0}

**S/C=C/CBr and formaldehyde (C=O), Br···C**

{"distance_angstrom": 3.48, "interaction_energy_kcal_per_mol": -4.8}
{"distance_angstrom": 3.68, "interaction_energy_kcal_per_mol": -5.5}
{"distance_angstrom": 3.88, "interaction_energy_kcal_per_mol": -5.7}
{"distance_angstrom": 4.08, "interaction_energy_kcal_per_mol": -5.5}
{"distance_angstrom": 4.28, "interaction_energy_kcal_per_mol": -5.2}
{"distance_angstrom": 4.58, "interaction_energy_kcal_per_mol": -4.6}
{"distance_angstrom": 4.88, "interaction_energy_kcal_per_mol": -3.9}
{"distance_angstrom": 5.38, "interaction_energy_kcal_per_mol": -2.8}
{"distance_angstrom": 5.88, "interaction_energy_kcal_per_mol": -1.9}
{"distance_angstrom": 6.88, "interaction_energy_kcal_per_mol": -0.9}
{"distance_angstrom": 7.88, "interaction_energy_kcal_per_mol": -0.4}
{"distance_angstrom": 9.88, "interaction_energy_kcal_per_mol": -0.1}

**nitromethane (C[N+](=O)[O-]) and isobutane (CC(C)C), N···C**

{"distance_angstrom": 3.13, "interaction_energy_kcal_per_mol": -0.8}
{"distance_angstrom": 3.33, "interaction_energy_kcal_per_mol": -2.2}
{"distance_angstrom": 3.53, "interaction_energy_kcal_per_mol": -2.5}
{"distance_angstrom": 3.73, "interaction_energy_kcal_per_mol": -2.4}
{"distance_angstrom": 3.93, "interaction_energy_kcal_per_mol": -2.0}
{"distance_angstrom": 4.23, "interaction_energy_kcal_per_mol": -1.5}
{"distance_angstrom": 4.53, "interaction_energy_kcal_per_mol": -1.1}
{"distance_angstrom": 5.03, "interaction_energy_kcal_per_mol": -0.6}
{"distance_angstrom": 5.53, "interaction_energy_kcal_per_mol": -0.3}
{"distance_angstrom": 6.53, "interaction_energy_kcal_per_mol": -0.1}
{"distance_angstrom": 7.53, "interaction_energy_kcal_per_mol": -0.1}
{"distance_angstrom": 9.53, "interaction_energy_kcal_per_mol": 0.0}